Electron affinities of radicals, computed (isolated molecules, 298.15 K, machine-learned potential, ±0.5 kcal/mol)

{"radical": "[CH2]C(=O)NC(C)CN(C)C", "anion": "[CH2-]C(=O)NC(C)CN(C)C", "electron_affinity_kcal_per_mol": 35.2}
{"radical": "[CH2]C(=O)NC(C)CCc1ccccc1", "anion": "[CH2-]C(=O)NC(C)CCc1ccccc1", "electron_affinity_kcal_per_mol": 38.7}
{"radical": "[CH2]C(=O)NC(C)CF", "anion": "[CH2-]C(=O)NC(C)CF", "electron_affinity_kcal_per_mol": 39.6}
{"radical": "[CH2]C(=O)NC(C)CS(C)(=O)=O", "anion": "[CH2-]C(=O)NC(C)CS(C)(=O)=O", "electron_affinity_kcal_per_mol": 49.3}
{"radical": "CC(=O)NC(C)[CH]S(C)(=O)=O", "anion": "CC(=O)NC(C)[CH-]S(C)(=O)=O", "electron_affinity_kcal_per_mol": 56.7}
{"radical": "[CH2]S(=O)(=O)CC(C)NC(C)=O", "anion": "[CH2-]S(=O)(=O)CC(C)NC(C)=O", "electron_affinity_kcal_per_mol": 60.5}
{"radical": "CC(=O)[N]C(C)CN(C)C", "anion": "CC(=O)[N-]C(C)CN(C)C", "electron_affinity_kcal_per_mol": 60.8}
{"radical": "CC(=O)[N]C(C)CCc1ccccc1", "anion": "CC(=O)[N-]C(C)CCc1ccccc1", "electron_affinity_kcal_per_mol": 66.0}
{"radical": "CC(=O)[N]C(C)CF", "anion": "CC(=O)[N-]C(C)CF", "electron_affinity_kcal_per_mol": 68.2}
{"radical": "CC(=O)[N]C(C)CS(C)(=O)=O", "anion": "CC(=O)[N-]C(C)CS(C)(=O)=O", "electron_affinity_kcal_per_mol": 77.6}